## Bond strengths, computed (isolated molecules, 298.15 K, some bonds left out, from a machine-learned potential, ±0.02 eV)

### C=CCOCS(C)=O

bond: radicals formed; bond dissociation enthalpy (eV)
C-S: [CH2]OCC=C + C[S]=O; 2.152
C-S: C=CCOC[S]=O + [CH3]; 2.373
C-H: C=C[CH]OCS(C)=O + [H]; 3.541
C-O: C=CC[O] + [CH2]S(C)=O; 3.661
C-H: C=CCO[CH]S(C)=O + [H]; 4.153
C-C: [CH]=C + [CH2]OCS(C)=O; 4.252
C-H: [CH2]S(=O)COCC=C + [H]; 4.370
C-H: C=[C]COCS(C)=O + [H]; 4.756
C-H: [CH]=CCOCS(C)=O + [H]; 4.815

### CC#CCCC(=O)O

C-C: [CH2]C#CC + [CH2]C(=O)O; 3.239
C-H: CC#C[CH]CC(=O)O + [H]; 3.869
C-H: [CH2]C#CCCC(=O)O + [H]; 3.946
C-C: [CH2]CC#CC + O=[C]O; 4.067
C-H: CC#CC[CH]C(=O)O + [H]; 4.125
C-O: CC#CCC[C]=O + [OH]; 4.742
O-H: CC#CCCC([O])=O + [H]; 4.778
C-C: [C]#CC + [CH2]CC(=O)O; 5.386
C-C: [CH3] + [C]#CCCC(=O)O; 5.443

### CC(=O)c1c[nH]cn1

C-C: [CH3] + O=[C]c1c[nH]cn1; 3.814
C-H: [CH2]C(=O)c1c[nH]cn1 + [H]; 4.153
N-H: CC(=O)C1=C[N]C=N1 + [H]; 4.247
C-C: C[C]=O + [c]1c[nH]cn1; 4.575
C-H: CC(=O)c1c[nH][c]n1 + [H]; 5.074
C-H: CC(=O)c1[c][nH]cn1 + [H]; 5.278

### O=CCSC[N+](=O)[O-]

C-N: [CH2]SCC=O + O=[N+][O-]; 2.248
C-S: [CH2]C=O + O=[N+]([O-])C[S]; 2.958
C-S: O=CC[S] + [CH2][N+](=O)[O-]; 3.151
C-C: [CH]=O + [CH2]SC[N+](=O)[O-]; 3.348
C-H: O=C[CH]SC[N+](=O)[O-] + [H]; 3.697
C-H: O=[C]CSC[N+](=O)[O-] + [H]; 3.866
C-H: O=CCS[CH][N+](=O)[O-] + [H]; 3.956

### C=CCP(C)(C)=O

C-P: [CH2]C=C + C[P](C)=O; 3.082
C-P: C=CC[P](C)=O + [CH3]; 3.739
C-H: C=C[CH]P(C)(C)=O + [H]; 3.768
C-C: [CH]=C + [CH2]P(C)(C)=O; 4.388
C-H: [CH2]P(C)(=O)CC=C + [H]; 4.464
C-H: C=[C]CP(C)(C)=O + [H]; 4.678
C-H: [CH]=CCP(C)(C)=O + [H]; 4.820

### NC(=O)CN=CCBr

C-Br: [CH2]C=NCC(N)=O + [Br]; 2.518
C-N: [CH2]C(N)=O + [N]=CCBr; 3.241
C-C: N[C]=O + [CH2]N=CCBr; 3.286
C-H: NC(=O)[CH]N=CCBr + [H]; 3.613
C-H: NC(=O)CN=C[CH]Br + [H]; 3.831
C-C: [CH]=NCC(N)=O + [CH2]Br; 3.911
C-H: NC(=O)CN=[C]CBr + [H]; 4.343
C-N: [NH2] + O=[C]CN=CCBr; 4.424
N-H: [NH]C(=O)CN=CCBr + [H]; 5.011

### FCC(Cl)Cl

C-Cl: FC[CH]Cl + [Cl]; 3.414
C-C: [CH2]F + Cl[CH]Cl; 3.783
C-H: FC[C](Cl)Cl + [H]; 4.129
C-H: F[CH]C(Cl)Cl + [H]; 4.341
C-F: [F] + [CH2]C(Cl)Cl; 4.813

### NC(=S)CCCO

C-C: [CH2]C(N)=S + [CH2]CO; 3.572
C-C: N[C]=S + [CH2]CCO; 3.787
C-C: [CH2]CC(N)=S + [CH2]O; 3.856
C-H: NC(=S)[CH]CCO + [H]; 3.977
C-H: NC(=S)CC[CH]O + [H]; 4.156
C-O: [CH2]CCC(N)=S + [OH]; 4.178
N-H: [NH]C(=S)CCCO + [H]; 4.221
C-H: NC(=S)C[CH]CO + [H]; 4.297
C-N: [NH2] + OCCC[C]=S; 4.353
O-H: NC(=S)CCC[O] + [H]; 4.574